**Computed dissociation curves (gas phase, molecules kept rigid in the shapes that they have in contact, zero with the same shapes far apart, machine-learned potential, ±0.004 eV)**

C[SiH2]OCBr and methanethiol, CS, Br···S:

distance (Å)  energy (eV)
3.51          -0.126
3.71          -0.174
3.91          -0.186
4.11          -0.179
4.31          -0.163
4.61          -0.133
4.91          -0.105
5.41          -0.068
5.91          -0.043
6.91          -0.018
7.91          -0.009
9.91          -0.003

SC[SiH2]Br and hydrogen fluoride, F, S···H:

distance (Å)  energy (eV)
1.83          -0.098
2.03          -0.247
2.23          -0.279
2.43          -0.262
2.63          -0.227
2.93          -0.170
3.23          -0.124
3.73          -0.072
4.23          -0.042
5.23          -0.016
6.23          -0.006
8.23          -0.001

CP(C)CCBr and thiophene, c1ccsc1, Br···S:

distance (Å)  energy (eV)
3.54          -0.159
3.74          -0.199
3.94          -0.210
4.14          -0.203
4.34          -0.186
4.64          -0.155
4.94          -0.124
5.44          -0.081
5.94          -0.052
6.94          -0.022
7.94          -0.010
9.94          -0.003

benzene, c1ccccc1 and tetrahydrofuran, C1CCOC1, C···O:

distance (Å)  energy (eV)
2.97          -0.050
3.17          -0.121
3.37          -0.138
3.57          -0.130
3.77          -0.113
4.07          -0.085
4.37          -0.062
4.87          -0.036
5.37          -0.021
6.37          -0.009
7.37          -0.004
9.37          -0.001

CCOCOC and trimethylamine, CN(C)C, C···N:

distance (Å)  energy (eV)
3.16          -0.100
3.36          -0.187
3.56          -0.207
3.76          -0.195
3.96          -0.171
4.26          -0.132
4.56          -0.097
5.06          -0.057
5.56          -0.034
6.56          -0.014
7.56          -0.007
9.56          -0.002

FC[C@@H]1C[N@@]1Br and trimethylamine, CN(C)C, Br···H:

distance (Å)  energy (eV)
2.74          -0.155
2.94          -0.218
3.14          -0.233
3.34          -0.224
3.54          -0.204
3.84          -0.169
4.14          -0.136
4.64          -0.092
5.14          -0.062
6.14          -0.028
7.14          -0.014
9.14          -0.004